## Computed conformers of CC[C@H]1C[C@H](CO)CO1 (gas phase, atoms numbered as in the SMILES, hydrogens last, ±0.4 kJ/mol)

conformer: shape | relative energy (kJ/mol)
1: C1-C2-C3-C4 180°; C4-C5-C6-O7 -50°; C5-C6-O7-H21 -41°; hydrogen bond O7-H···O9 2.06 Å | 0.00
2: C1-C2-C3-C4 67°; C4-C5-C6-O7 -51°; C5-C6-O7-H21 -41°; hydrogen bond O7-H···O9 2.06 Å | 1.18
3: C1-C2-C3-C4 178°; C4-C5-C6-O7 -179°; C5-C6-O7-H21 174° | 5.31
4: C1-C2-C3-C4 65°; C4-C5-C6-O7 -52°; C5-C6-O7-H21 -178° | 5.77
5: C1-C2-C3-C4 180°; C4-C5-C6-O7 64°; C5-C6-O7-H21 -178° | 6.06